# Computed bond dissociation enthalpies of CSc1cocc1C(N)=O (gas phase, 298.15 K, ±2 kJ/mol)

bond	radicals formed	bond dissociation enthalpy (kJ/mol)
C-H	CSc1co[c]c1C(N)=O + [H]	498
C-H	CSc1[c]occ1C(N)=O + [H]	496
N-H	CSc1cocc1C([NH])=O + [H]	464
C-C	CSc1[c]coc1 + N[C]=O	455
C-N	CSc1cocc1[C]=O + [NH2]	411
C-H	[CH2]Sc1cocc1C(N)=O + [H]	396
C-S	C[S] + NC(=O)c1[c]coc1	386
C-S	[CH3] + NC(=O)c1cocc1[S]	262